A relaxed molecule, calculated positions (Å). Atoms in the order of the SMILES, hydrogens last

**C=C(/C=C\C(C)C)C(N)=O**

Bonds of each atom but hydrogen, with their lengths:
C1: C2 1.338, H11 1.080, H12 1.079
C2: C1 1.338, C3 1.475, C8 1.504
C3: C2 1.475, C4 1.339, H13 1.085
C4: C3 1.339, C5 1.498, H14 1.088
C5: C4 1.498, C6 1.528, C7 1.528, H15 1.091
C6: C5 1.528, H16 1.089, H17 1.091, H18 1.090
C7: C5 1.528, H19 1.088, H20 1.090, H21 1.091
C8: C2 1.504, N9 1.363, O10 1.216
N9: C8 1.363, H22 1.004, H23 1.003
O10: C8 1.216

C3=C4 Z: C2 and C5 on the same side

23
C=C(/C=C\C(C)C)C(N)=O
C -0.335 -2.061 -1.010
C -1.118 -0.979 -0.934
C -0.636 0.400 -1.140
C 0.368 0.992 -0.481
C 1.198 0.418 0.626
C 1.165 1.350 1.836
C 2.637 0.208 0.156
C -2.575 -1.205 -0.637
N -3.275 -0.077 -0.329
O -3.097 -2.303 -0.677
H 0.717 -1.974 -1.240
H -0.763 -3.040 -0.858
H -1.163 0.978 -1.892
H 0.616 2.014 -0.758
H 0.781 -0.548 0.916
H 0.148 1.493 2.198
H 1.571 2.329 1.576
H 1.764 0.945 2.651
H 2.685 -0.491 -0.676
H 3.253 -0.178 0.968
H 3.072 1.153 -0.174
H -4.220 -0.198 -0.013
H -2.794 0.776 -0.113